Conformers, calculated (isolated molecules, atoms numbered as in the SMILES, hydrogens last, machine-learned potential, ±0.1 kcal/mol)

CO[C@H]1C[C@H](NC(=O)c2ccccc2C#N)C[C@@H]1C(F)F

conformer: shape | ΔE (kcal/mol)
1: C1-O2-C3-C4 167°; C4-C5-N6-C7 -63°; C5-N6-C7-O8 2°; N6-C7-C9-C10 -168°; C17-C18-C19-F20 66° | 0.00
2: C1-O2-C3-C4 79°; C4-C5-N6-C7 -61°; C5-N6-C7-O8 -2°; N6-C7-C9-C10 160°; C17-C18-C19-F20 -179° | 0.31
3: C1-O2-C3-C4 167°; C4-C5-N6-C7 81°; C5-N6-C7-O8 -2°; N6-C7-C9-C10 160°; C17-C18-C19-F20 -66° | 0.67
4: C1-O2-C3-C4 73°; C4-C5-N6-C7 -55°; C5-N6-C7-O8 0°; N6-C7-C9-C10 177°; C17-C18-C19-F20 65°; hydrogen bond N6-H···N16 2.27 Å | 0.87
5: C1-O2-C3-C4 169°; C4-C5-N6-C7 168°; C5-N6-C7-O8 -3°; N6-C7-C9-C10 167°; C17-C18-C19-F20 57° | 0.89

CO[C@H]1C[C@@H](NC(=O)c2ccccc2C#N)C[C@H]1C(F)F

1: C1-O2-C3-C4 88°; C4-C5-N6-C7 -146°; C5-N6-C7-O8 -1°; N6-C7-C9-C10 147°; C17-C18-C19-F20 -179°; hydrogen bond N6-H···O2 2.27 Å | 0.00
2: C1-O2-C3-C4 76°; C4-C5-N6-C7 -84°; C5-N6-C7-O8 -5°; N6-C7-C9-C10 166°; C17-C18-C19-F20 -179° | 0.89
3: C1-O2-C3-C4 67°; C4-C5-N6-C7 -84°; C5-N6-C7-O8 0°; N6-C7-C9-C10 -152°; C17-C18-C19-F20 46° | 3.68
4: C1-O2-C3-C4 87°; C4-C5-N6-C7 -163°; C5-N6-C7-O8 8°; N6-C7-C9-C10 -41°; C17-C18-C19-F20 180°; hydrogen bond N6-H···O2 2.17 Å | 3.81